## Computed deprotonation enthalpies of C#Cc1cc(C(C)(C)C)no1 (gas phase, 298.15 K, ±2 kJ/mol)

ion formed: atom, deprotonation enthalpy (kJ/mol)
[C-]#Cc1cc(C(C)(C)C)no1: C, 1510